## Geometry (calculated, gas phase, Å, at the energy minimum)

32
C11H18O2S
H 3.04 -2.21 1.03
C -0.22 -0.33 -1.55
C -1.50 -1.50 -3.11
C 0.33 -0.31 -0.13
C -1.38 1.73 1.19
H 2.07 2.18 1.59
H -2.08 -0.62 -3.38
C 1.69 1.17 1.45
H -0.67 -1.60 -3.80
C -0.27 2.13 0.22
O -1.02 -1.39 -1.77
H 1.66 -1.70 1.99
H -2.40 0.35 -0.10
H 1.53 1.38 -0.66
H -0.69 2.23 -0.78
H -2.19 2.47 1.14
C -1.91 0.34 0.88
H -2.67 0.05 1.60
S 3.14 0.10 1.45
C 2.27 -1.44 1.13
H -2.13 -2.39 -3.12
H -1.01 1.75 2.22
O 0.06 0.46 -2.42
C 0.87 1.11 0.17
H 1.09 0.93 2.33
H -0.34 -0.74 1.87
H 0.14 3.10 0.49
C 1.44 -1.38 -0.14
C -0.78 -0.68 0.87
H -1.16 -1.68 0.63
H 2.12 -1.16 -0.98
H 0.98 -2.35 -0.33

Structure: COC(=O)[C@]12CCCC[C@H]1CSCC2

28
C9H15NO2S
H 3.66 -0.11 -1.55
H -1.74 0.88 -0.95
H -0.56 0.52 2.94
N -1.94 -0.97 1.23
C 1.29 -0.71 -0.60
C -2.13 -2.11 0.36
H 0.04 -1.45 1.51
H 0.96 2.05 -0.14
C -0.19 -0.47 -0.38
C 3.02 -0.74 -2.16
H -0.29 2.78 1.90
H -1.77 -3.01 0.86
H 0.92 0.66 2.01
C -0.13 2.05 -0.13
H 3.25 -1.78 -1.96
O 2.07 -1.07 0.24
C -0.64 1.94 1.30
H 3.15 -0.52 -3.22
H -2.52 -0.20 0.90
H -0.34 0.94 -2.00
H -1.73 1.99 1.30
S -1.10 -1.85 -1.17
H -0.45 2.98 -0.59
O 1.65 -0.48 -1.87
C -0.16 0.63 1.93
C -0.65 0.87 -0.96
H -3.16 -2.23 0.08
C -0.53 -0.60 1.13

Structure: COC(=O)[C@]12CCCC[C@H]1NCS2

28
C9H15NO2S
H 1.06 1.78 1.39
O -1.81 0.84 -1.19
H 3.40 1.49 -0.31
H 2.40 2.93 -0.03
H 2.15 -0.63 0.22
C 0.61 -0.90 1.66
H -0.35 -2.83 1.75
S 1.36 1.36 -1.62
H 1.03 -1.60 -1.58
H -2.71 2.69 -0.94
H -0.82 -3.02 -0.69
C 0.21 -2.23 1.03
C -0.87 0.95 -0.24
N 1.84 1.22 1.05
H -0.26 -0.37 2.05
H 1.12 -2.79 0.79
C 2.39 1.85 -0.12
H 1.30 -1.06 2.50
C -2.98 1.63 -0.97
O -1.03 1.62 0.75
C -0.62 -2.05 -0.24
H -1.59 -1.61 0.01
C 1.30 -0.05 0.61
H -3.63 1.43 -1.81
H -0.53 -1.03 -2.15
C 0.09 -1.15 -1.27
H -3.46 1.36 -0.04
C 0.39 0.19 -0.61

Structure: COC(=O)[C@]12CCCC[C@@H]1NCS2